Reaction energies (calculated, gas phase, 298.15 K, ±3 kJ/mol):

reaction: reaction enthalpy (kJ/mol); Gibbs energy of reaction (kJ/mol)
CC(=O)CNS(=O)(=O)c1cccc(S)c1 + hydrogen cyanide, C#N ⇌ CC(O)(C#N)CNS(=O)(=O)c1cccc(S)c1: -43.7; 5.0
C#Cc1nc(CC)cs1 + hydrogen, [H][H] ⇌ C=Cc1nc(CC)cs1: -187.4; -150.9
O=C(C[N+](=O)[O-])OCS + 3 hydrogen, [H][H] ⇌ NCC(=O)OCS + 2 water, O: -459.8; -447.1
C=CC1CC(C(N)=O)CO1 + hydrogen bromide, Br ⇌ CC(Br)C1CC(C(N)=O)CO1: -83.8; -36.8
C=CCOC(=O)C(N)N(C)C + water, O ⇌ CC(O)COC(=O)C(N)N(C)C: -59.3; -12.4
C#CCCc1cccc(C(C)C)c1 + hydrogen, [H][H] ⇌ C=CCCc1cccc(C(C)C)c1: -166.9; -128.1
COC(=O)c1cc(-c2ccco2)no1 + nitric acid, O[N+](=O)[O-] ⇌ COC(=O)c1onc(-c2ccco2)c1[N+](=O)[O-] + water, O: -68.7; -64.0
NCc1cccc(C(=O)NCC(N)=O)c1 + chlorine, ClCl ⇌ NCc1cccc(C(=O)NC(Cl)C(N)=O)c1 + hydrogen chloride, Cl: -115.9; -114.7
CCCS(=O)(=O)NCCN + methane, C ⇌ CCCS(=O)(=O)NCC + methylamine, CN: 27.5; 17.9
COCCCC(=O)O + methanol, CO ⇌ COCCCC(=O)OC + water, O: -21.4; -14.7
CC#CC1CCC1C(N)=O + hydrogen, [H][H] ⇌ CC#CCC(CC)C(N)=O: -135.8; -104.4
CSc1ccc2ccc(NC(C)=O)cc2n1 + chlorine, ClCl ⇌ CSc1ccc2ccc(NC(C)=O)c(Cl)c2n1 + hydrogen chloride, Cl: -123.2; -119.9